Geometry and vibrations, computed (gas phase, Å, at the energy minimum)

**C[C@H]1[C@H](F)CCO[C@H]1C=O, C7H11FO2**

Harmonic vibrations (cm^-1): 72, 117, 155, 189, 201, 227, 280, 292, 392, 433, 446, 515, 595, 622, 718, 766, 864, 899, 923, 958, 989, 997, 1038, 1093, 1106, 1118, 1138, 1157, 1185, 1235, 1290, 1307, 1334, 1346, 1376, 1380, 1393, 1394, 1409, 1420, 1424, 1474, 1507, 1512, 1522, 1786, 2954, 2973, 3019, 3046, 3058, 3073, 3080, 3110, 3120, 3122, 3138
Zero-point energy: 110.5 kcal/mol
Entropy at 298.15 K (vibrations below 60 cm^-1 counted as 60): 399.9 J/(mol K)
Rotational constants (GHz): 2.023, 1.062, 0.947

21
C[C@H]1[C@H](F)CCO[C@H]1C=O
H 1.22 1.00 -1.26
F -1.88 -1.50 -0.10
C -0.85 -0.91 -0.84
H -0.93 0.06 1.68
C -0.19 0.54 1.04
H 1.19 -1.36 -1.29
C 0.88 -1.53 0.83
O -0.71 2.85 1.39
H -1.71 0.99 -0.39
O 1.04 -0.15 1.15
H 1.85 -1.99 0.99
H 0.22 -2.76 -0.81
H -0.13 1.18 -2.38
C -0.71 0.54 -0.40
C 0.41 -1.70 -0.60
H -1.16 -0.96 -1.89
C 0.19 1.32 -1.35
H 0.94 2.02 2.23
H 0.16 -1.97 1.52
H 0.14 2.39 -1.13
C 0.04 1.92 1.60

**C[C@H]1[C@@H](C=O)OCC[C@H]1F, C7H11FO2**

Harmonic vibrations (cm^-1): 62, 115, 156, 181, 215, 237, 270, 318, 364, 410, 420, 543, 594, 595, 658, 798, 863, 903, 922, 957, 1002, 1039, 1057, 1063, 1107, 1127, 1160, 1169, 1216, 1232, 1278, 1293, 1326, 1344, 1362, 1378, 1391, 1400, 1410, 1419, 1430, 1493, 1512, 1515, 1520, 1787, 2954, 2959, 2988, 3034, 3055, 3064, 3072, 3116, 3126, 3132, 3141
Zero-point energy: 110.4 kcal/mol
Entropy at 298.15 K (vibrations below 60 cm^-1 counted as 60): 402.0 J/(mol K)
Rotational constants (GHz): 2.019, 1.082, 0.818

21
C[C@H]1[C@@H](C=O)OCC[C@H]1F
C -1.46 -2.00 -0.35
O -0.99 -3.04 -0.75
H 0.74 -2.16 1.29
H 1.18 -1.34 -0.93
H 0.70 2.80 -0.06
H 0.53 1.67 1.29
H -1.73 2.27 0.48
C 1.18 0.76 -0.53
F 2.52 0.87 -0.17
H -2.41 -1.96 0.22
H 1.98 -0.92 1.46
H 0.30 -0.57 1.89
H -0.93 -0.44 -1.67
C 0.68 -0.65 -0.25
H -1.28 1.83 -1.18
O -1.54 0.29 0.16
H 1.13 0.95 -1.60
C 0.94 -1.10 1.19
C -1.10 1.61 -0.12
C -0.81 -0.66 -0.59
C 0.37 1.79 0.22

**C[C@H]1[C@@H](F)CCO[C@@H]1C=O, C7H11FO2**

Harmonic vibrations (cm^-1): 73, 90, 142, 201, 224, 230, 273, 336, 364, 380, 440, 494, 568, 590, 705, 805, 877, 905, 931, 963, 983, 1023, 1059, 1082, 1106, 1133, 1153, 1158, 1185, 1248, 1277, 1288, 1330, 1341, 1366, 1385, 1389, 1392, 1415, 1423, 1427, 1472, 1504, 1512, 1514, 1788, 2947, 3015, 3025, 3029, 3050, 3052, 3068, 3108, 3123, 3126, 3147
Zero-point energy: 110.4 kcal/mol
Entropy at 298.15 K (vibrations below 60 cm^-1 counted as 60): 402.4 J/(mol K)
Rotational constants (GHz): 1.990, 1.150, 0.833

21
C[C@H]1[C@@H](F)CCO[C@@H]1C=O
H 0.49 1.22 -2.83
H -1.92 1.04 -2.04
C -1.12 0.41 -1.64
C -0.24 -0.60 0.50
F -1.58 1.36 0.47
H 0.20 2.09 -1.31
H -0.56 0.21 2.47
C -0.48 -0.76 1.99
H -2.32 -0.43 -0.04
C 2.27 -0.66 0.64
O 1.25 0.31 -1.21
C 1.07 0.14 0.19
C 0.22 1.10 -1.79
H -1.42 -1.29 2.16
H 0.32 -1.32 2.47
C -1.39 0.13 -0.18
H -1.11 -0.53 -2.19
H -0.18 -1.59 0.02
O 2.67 -0.69 1.78
H 2.74 -1.25 -0.16
H 1.07 1.11 0.70